Calculated reaction enthalpies from bond strengths (isolated molecules, 298.15 K, bond dissociation enthalpies in kJ/mol, from a machine-learned potential, ±2 kJ/mol)

CC(C)(C=O)CCl + OO -> O + CC(C)(CCl)C(=O)O; broken H-C in CC(C)(C=O)CCl 374, O-O in OO 210; formed H-O in O 496, C-O in CC(C)(CCl)C(=O)O 454; ΔH 584 - 950 = -366 kJ/mol

CC(C)(C=O)CF + Cl -> CC(C=O)(CF)CCl + [H][H]; broken C-H in CC(C)(C=O)CF 427, Cl-H in Cl 431; formed C-Cl in CC(C=O)(CF)CCl 354, H-H in [H][H] 435; ΔH 858 - 789 = 69 kJ/mol